Effects of one substituent, computed (gas phase, 298.15 K, from a machine-learned potential, ±2 kJ/mol)

Bond dissociation enthalpy:

| substituent | molecule | product | bond dissociation enthalpy (kJ/mol) |
| --- | --- | --- | --- |
| mercapto | N#Cc1ccc2cccc(S)c2c1 | N#Cc1[c]cc2cccc(S)c2c1 + [H] | 479 |
| aminomethyl | N#Cc1ccc2cccc(CN)c2c1 | N#Cc1[c]cc2cccc(CN)c2c1 + [H] | 479 |
| methoxy | COc1cccc2ccc(C#N)cc12 | COc1cccc2c[c]c(C#N)cc12 + [H] | 479 |
| dimethylamino | CN(C)c1cccc2ccc(C#N)cc12 | CN(C)c1cccc2c[c]c(C#N)cc12 + [H] | 479 |
| hydroxy | N#Cc1ccc2cccc(O)c2c1 | N#Cc1[c]cc2cccc(O)c2c1 + [H] | 479 |
| phenyl | N#Cc1ccc2cccc(-c3ccccc3)c2c1 | N#Cc1[c]cc2cccc(-c3ccccc3)c2c1 + [H] | 480 |
| amino | N#Cc1ccc2cccc(N)c2c1 | N#Cc1[c]cc2cccc(N)c2c1 + [H] | 480 |
| cyclopropyl | N#Cc1ccc2cccc(C3CC3)c2c1 | N#Cc1[c]cc2cccc(C3CC3)c2c1 + [H] | 480 |
| carbamoyl | N#Cc1ccc2cccc(C(N)=O)c2c1 | N#Cc1[c]cc2cccc(C(N)=O)c2c1 + [H] | 480 |
| hydroxymethyl | N#Cc1ccc2cccc(CO)c2c1 | N#Cc1[c]cc2cccc(CO)c2c1 + [H] | 480 |
| acetyl | CC(=O)c1cccc2ccc(C#N)cc12 | CC(=O)c1cccc2c[c]c(C#N)cc12 + [H] | 480 |
| H | N#Cc1ccc2ccccc2c1 | N#Cc1[c]cc2ccccc2c1 + [H] | 480 |
| formyl | N#Cc1ccc2cccc(C=O)c2c1 | N#Cc1[c]cc2cccc(C=O)c2c1 + [H] | 480 |
| methyl | Cc1cccc2ccc(C#N)cc12 | Cc1cccc2c[c]c(C#N)cc12 + [H] | 480 |
| ethyl | CCc1cccc2ccc(C#N)cc12 | CCc1cccc2c[c]c(C#N)cc12 + [H] | 480 |
| isopropyl | CC(C)c1cccc2ccc(C#N)cc12 | CC(C)c1cccc2c[c]c(C#N)cc12 + [H] | 480 |
| methoxycarbonyl | COC(=O)c1cccc2ccc(C#N)cc12 | COC(=O)c1cccc2c[c]c(C#N)cc12 + [H] | 480 |
| vinyl | C=Cc1cccc2ccc(C#N)cc12 | C=Cc1cccc2c[c]c(C#N)cc12 + [H] | 480 |
| ethynyl | C#Cc1cccc2ccc(C#N)cc12 | C#Cc1cccc2c[c]c(C#N)cc12 + [H] | 480 |
| methylthio | CSc1cccc2ccc(C#N)cc12 | CSc1cccc2c[c]c(C#N)cc12 + [H] | 480 |
| carboxy | N#Cc1ccc2cccc(C(=O)O)c2c1 | N#Cc1[c]cc2cccc(C(=O)O)c2c1 + [H] | 480 |
| acetoxy | CC(=O)Oc1cccc2ccc(C#N)cc12 | CC(=O)Oc1cccc2c[c]c(C#N)cc12 + [H] | 480 |
| fluoro | N#Cc1ccc2cccc(F)c2c1 | N#Cc1[c]cc2cccc(F)c2c1 + [H] | 480 |
| tert-butyl | CC(C)(C)c1cccc2ccc(C#N)cc12 | CC(C)(C)c1cccc2c[c]c(C#N)cc12 + [H] | 480 |
| chloro | N#Cc1ccc2cccc(Cl)c2c1 | N#Cc1[c]cc2cccc(Cl)c2c1 + [H] | 481 |
| bromo | N#Cc1ccc2cccc(Br)c2c1 | N#Cc1[c]cc2cccc(Br)c2c1 + [H] | 481 |
| acetamido | CC(=O)Nc1cccc2ccc(C#N)cc12 | CC(=O)Nc1cccc2c[c]c(C#N)cc12 + [H] | 481 |
| methylsulfonyl | CS(=O)(=O)c1cccc2ccc(C#N)cc12 | CS(=O)(=O)c1cccc2c[c]c(C#N)cc12 + [H] | 481 |
| trifluoromethyl | N#Cc1ccc2cccc(C(F)(F)F)c2c1 | N#Cc1[c]cc2cccc(C(F)(F)F)c2c1 + [H] | 481 |
| cyano | N#Cc1ccc2cccc(C#N)c2c1 | N#Cc1[c]cc2cccc(C#N)c2c1 + [H] | 481 |
| nitro | N#Cc1ccc2cccc([N+](=O)[O-])c2c1 | N#Cc1[c]cc2cccc([N+](=O)[O-])c2c1 + [H] | 481 |

| substituent | molecule | product | bond dissociation enthalpy (kJ/mol) |
| --- | --- | --- | --- |
| isopropyl | CC(=O)c1cccnc1C(C)C | CC(=O)c1[c]ccnc1C(C)C + [H] | 462 |
| cyclobutyl | CC(=O)c1cccnc1C1CCC1 | CC(=O)c1[c]ccnc1C1CCC1 + [H] | 462 |
| methyl | CC(=O)c1cccnc1C | CC(=O)c1[c]ccnc1C + [H] | 462 |
| vinyl | C=Cc1ncccc1C(C)=O | C=Cc1ncc[c]c1C(C)=O + [H] | 463 |
| aminomethyl | CC(=O)c1cccnc1CN | CC(=O)c1[c]ccnc1CN + [H] | 463 |
| hydroxymethyl | CC(=O)c1cccnc1CO | CC(=O)c1[c]ccnc1CO + [H] | 465 |
| acetoxy | CC(=O)Oc1ncccc1C(C)=O | CC(=O)Oc1ncc[c]c1C(C)=O + [H] | 467 |
| dimethylphosphoryl | CC(=O)c1cccnc1P(C)(C)=O | CC(=O)c1[c]ccnc1P(C)(C)=O + [H] | 468 |
| peroxycarboxy | CC(=O)c1cccnc1C(=O)OO | CC(=O)c1[c]ccnc1C(=O)OO + [H] | 468 |
| nitroamino | CC(=O)c1cccnc1N[N+](=O)[O-] | CC(=O)c1[c]ccnc1N[N+](=O)[O-] + [H] | 468 |
| H | 3-acetylpyridine, CC(=O)c1cccnc1 | CC(=O)c1[c]ccnc1 + [H] | 468 |
| azidocarbonyl | CC(=O)c1cccnc1C(=O)N=[N+]=[N-] | CC(=O)c1[c]ccnc1C(=O)N=[N+]=[N-] + [H] | 470 |
| acetyl | CC(=O)c1cccnc1C(C)=O | CC(=O)c1[c]ccnc1C(C)=O + [H] | 471 |
| 4-chlorophenyl | CC(=O)c1cccnc1-c1ccc(Cl)cc1 | CC(=O)c1[c]ccnc1-c1ccc(Cl)cc1 + [H] | 474 |
| nitro | CC(=O)c1cccnc1[N+](=O)[O-] | CC(=O)c1[c]ccnc1[N+](=O)[O-] + [H] | 475 |
| methoxy | COc1ncccc1C(C)=O | COc1ncc[c]c1C(C)=O + [H] | 479 |
| fluoro | CC(=O)c1cccnc1F | CC(=O)c1[c]ccnc1F + [H] | 482 |

Hydration of the carbonyl group with O:

| substituent | molecule | product | reaction enthalpy (kJ/mol) |
| --- | --- | --- | --- |
| methoxycarbonyl | CCCC(=O)CC(=O)OC | CCCC(O)(O)CC(=O)OC | -37 |
| nitro | CCCC(=O)C[N+](=O)[O-] | CCCC(O)(O)C[N+](=O)[O-] | -37 |
| amino | CCCC(=O)CN | CCCC(O)(O)CN | -34 |
| methylsulfonyl | CCCC(=O)CS(C)(=O)=O | CCCC(O)(O)CS(C)(=O)=O | -34 |
| azido | CCCC(=O)CN=[N+]=[N-] | CCCC(O)(O)CN=[N+]=[N-] | -33 |
| mercapto | CCCC(=O)CS | CCCC(O)(O)CS | -32 |
| dimethylamino | CCCC(=O)CN(C)C | CCCC(O)(O)CN(C)C | -32 |
| carbamoyl | CCCC(=O)CC(N)=O | CCCC(O)(O)CC(N)=O | -31 |
| chloro | CCCC(=O)CCl | CCCC(O)(O)CCl | -31 |
| bromo | CCCC(=O)CBr | CCCC(O)(O)CBr | -30 |
| carboxy | CCCC(=O)CC(=O)O | CCCC(O)(O)CC(=O)O | -30 |
| cyano | CCCC(=O)CC#N | CCCC(O)(O)CC#N | -29 |
| aminomethyl | CCCC(=O)CCN | CCCC(O)(O)CCN | -29 |
| methoxy | CCCC(=O)COC | CCCC(O)(O)COC | -29 |
| acetoxy | CCCC(=O)COC(C)=O | CCCC(O)(O)COC(C)=O | -28 |
| vinyl | C=CCC(=O)CCC | C=CCC(O)(O)CCC | -28 |
| acetamido | CCCC(=O)CNC(C)=O | CCCC(O)(O)CNC(C)=O | -27 |
| fluoro | CCCC(=O)CF | CCCC(O)(O)CF | -27 |
| ethynyl | C#CCC(=O)CCC | C#CCC(O)(O)CCC | -27 |
| phosphonooxy | CCCC(=O)COP(=O)(O)O | CCCC(O)(O)COP(=O)(O)O | -27 |
| methylthio | CCCC(=O)CSC | CCCC(O)(O)CSC | -25 |
| cyclopropyl | CCCC(=O)CC1CC1 | CCCC(O)(O)CC1CC1 | -25 |
| phenyl | CCCC(=O)Cc1ccccc1 | CCCC(O)(O)Cc1ccccc1 | -24 |
| isopropenyl | C=C(C)CC(=O)CCC | C=C(C)CC(O)(O)CCC | -24 |
| hydroxy | CCCC(=O)CO | CCCC(O)(O)CO | -24 |
| trifluoromethyl | CCCC(=O)CC(F)(F)F | CCCC(O)(O)CC(F)(F)F | -23 |
| hydroxymethyl | CCCC(=O)CCO | CCCC(O)(O)CCO | -20 |
| H | CCCC(C)=O | CCCC(C)(O)O | -20 |
| methylperoxy | CCCC(=O)COOC | CCCC(O)(O)COOC | -19 |
| ethyl | CCCC(=O)CCC | CCCC(O)(O)CCC | -19 |
| methyl | CCCC(=O)CC | CCCC(O)(O)CC | -19 |
| benzyl | CCCC(=O)CCc1ccccc1 | CCCC(O)(O)CCc1ccccc1 | -15 |
| isopropyl | CCCC(=O)CC(C)C | CCCC(O)(O)CC(C)C | -14 |
| tert-butyl | CCCC(=O)CC(C)(C)C | CCCC(O)(O)CC(C)(C)C | -7 |
| trimethylsilyl | CCCC(=O)C[Si](C)(C)C | CCCC(O)(O)C[Si](C)(C)C | -6 |